## Isomers of C14H20OS (calculated, isolated molecules, 298.15 K, from a machine-learned potential, ±0.03 eV)

isomer	relative enthalpy (eV)
CC[C@H]1C[C@]1(CC(=O)c1cccs1)C(C)C	1.020
Cc1ccc(CO[C@H]2CCCCCS2)cc1	0.474
C[C@H](c1ccccc1)[C@@H](O)C[C@H]1CCCS1	0.000